## Heats of reaction (computed, gas phase, 298.15 K, ±0.6 kcal/mol)

reaction: type; heat of reaction (kcal/mol); Gibbs energy of reaction (kcal/mol); log10 K
- CC(=O)SCC(F)(F)F + hydrogen peroxide, OO → CC(=O)S(=O)CC(F)(F)F + water, O: oxidation of the sulfur atom with hydrogen peroxide; -38.0; -36.4; 26.6